Computed bond strengths (isolated molecules, 298.15 K, some bonds left out, machine-learned potential, ±0.02 eV)

CC(C)c1ncc(C(F)(F)F)cn1

bond: radicals formed | bond dissociation enthalpy (eV)
C-C: [CH3] (methyl radical) + C[CH]c1ncc(C(F)(F)F)cn1 | 3.368
C-C: C[CH]C (isopropyl radical) + FC(F)(F)c1cn[c]nc1 | 4.413
C-C: CC(C)c1nc[c]cn1 + F[C](F)F | 4.779
C-F: CC(C)c1ncc([C](F)F)cn1 + [F] (fluorine atom) | 5.186
C-H: [CH2]C(C)c1ncc(C(F)(F)F)cn1 + [H] (hydrogen atom) | 4.444
C-H: C[C](C)c1ncc(C(F)(F)F)cn1 + [H] (hydrogen atom) | 3.698
C-H: CC(C)c1n[c]c(C(F)(F)F)cn1 + [H] (hydrogen atom) | 4.626

C[Si](C)(C)CC(=O)OCBr

C-Si: [CH3] (methyl radical) + C[Si](C)CC(=O)OCBr | 4.030
C-Si: C[Si](C)C + [CH2]C(=O)OCBr | 3.970
C-C: [CH2][Si](C)(C)C + O=[C]OCBr | 4.212
C-O: C[Si](C)(C)C[C]=O + [O]CBr | 4.222
C-O: C[Si](C)(C)CC([O])=O + [CH2]Br | 3.763
C-Br: [CH2]OC(=O)C[Si](C)(C)C + [Br] (bromine atom) | 2.997
C-H: [CH2][Si](C)(C)CC(=O)OCBr + [H] (hydrogen atom) | 4.408
C-H: C[Si](C)(C)[CH]C(=O)OCBr + [H] (hydrogen atom) | 4.229
C-H: C[Si](C)(C)CC(=O)O[CH]Br + [H] (hydrogen atom) | 4.334

C(=NC1CCC1)C1CCCSCCC1

C-N: [N]=CC1CCCSCCC1 + [CH]1CCC1 | 3.327
C-C: [CH]=NC1CCC1 + [CH]1CCCSCCC1 | 3.673
C-H: [C](=NC1CCC1)C1CCCSCCC1 + [H] (hydrogen atom) | 4.154
C-H: C(=N[C]1CCC1)C1CCCSCCC1 + [H] (hydrogen atom) | 3.707
C-H: [CH]1CCC1N=CC1CCCSCCC1 + [H] (hydrogen atom) | 4.400
C-H: [CH]1CC(N=CC2CCCSCCC2)C1 + [H] (hydrogen atom) | 4.352
C-H: C(=NC1CCC1)[C]1CCCSCCC1 + [H] (hydrogen atom) | 3.482
C-H: [CH]1CCSCCCC1C=NC1CCC1 + [H] (hydrogen atom) | 4.045
C-H: [CH]1CSCCCC(C=NC2CCC2)C1 + [H] (hydrogen atom) | 4.139
C-H: [CH]1CCC(C=NC2CCC2)CCCS1 + [H] (hydrogen atom) | 3.890

COCS(=O)(=O)NCC(C)(C)C

C-O: [CH3] (methyl radical) + CC(C)(C)CNS(=O)(=O)C[O] | 3.729
C-O: C[O] (methoxy radical) + [CH2]S(=O)(=O)NCC(C)(C)C | 3.728
C-S: [CH2]OC + CC(C)(C)CN[S](=O)=O | 3.009
N-S: COC[S](=O)=O + CC(C)(C)C[NH] | 3.203
C-N: COCS([NH])(=O)=O + [CH2]C(C)(C)C | 3.990
C-C: [CH2]NS(=O)(=O)COC + C[C](C)C (tert-butyl radical) | 3.617
C-C: COCS(=O)(=O)NC[C](C)C + [CH3] (methyl radical) | 3.826
C-H: [CH2]OCS(=O)(=O)NCC(C)(C)C + [H] (hydrogen atom) | 4.280
C-H: CO[CH]S(=O)(=O)NCC(C)(C)C + [H] (hydrogen atom) | 4.188
N-H: COCS(=O)(=O)[N]CC(C)(C)C + [H] (hydrogen atom) | 4.425
C-H: COCS(=O)(=O)N[CH]C(C)(C)C + [H] (hydrogen atom) | 4.141
C-H: [CH2]C(C)(C)CNS(=O)(=O)COC + [H] (hydrogen atom) | 4.455

CC(=O)OCCc1cccc(-c2ccccc2)c1

C-C: [CH3] (methyl radical) + O=[C]OCCc1cccc(-c2ccccc2)c1 | 4.089
C-O: C[C]=O (acetyl radical) + [O]CCc1cccc(-c2ccccc2)c1 | 4.345
C-O: CC([O])=O + [CH2]Cc1cccc(-c2ccccc2)c1 | 3.900
C-C: [CH2]OC(C)=O + [CH2]c1cccc(-c2ccccc2)c1 | 3.382
C-C: [CH2]COC(C)=O + [c]1cccc(-c2ccccc2)c1 | 4.519
C-C: CC(=O)OCCc1c[c]ccc1 + [c]1ccccc1 (phenyl radical) | 5.118
C-H: [CH2]C(=O)OCCc1cccc(-c2ccccc2)c1 + [H] (hydrogen atom) | 4.269
C-H: CC(=O)O[CH]Cc1cccc(-c2ccccc2)c1 + [H] (hydrogen atom) | 4.264
C-H: CC(=O)OC[CH]c1cccc(-c2ccccc2)c1 + [H] (hydrogen atom) | 3.890
C-H: CC(=O)OCCc1[c]ccc(-c2ccccc2)c1 + [H] (hydrogen atom) | 4.888
C-H: CC(=O)OCCc1c[c]cc(-c2ccccc2)c1 + [H] (hydrogen atom) | 4.878
C-H: CC(=O)OCCc1cc[c]c(-c2ccccc2)c1 + [H] (hydrogen atom) | 4.889
C-H: CC(=O)OCCc1cccc(-c2[c]cccc2)c1 + [H] (hydrogen atom) | 4.876
C-H: CC(=O)OCCc1cccc(-c2c[c]ccc2)c1 + [H] (hydrogen atom) | 4.881
C-H: CC(=O)OCCc1cccc(-c2cc[c]cc2)c1 + [H] (hydrogen atom) | 4.898
C-H: CC(=O)OCCc1[c]c(-c2ccccc2)ccc1 + [H] (hydrogen atom) | 4.864

CC(CC[N+](=O)[O-])OO

C-C: [CH2]C(C)OO + [CH2][N+](=O)[O-] | 4.043
C-O: C[CH]CC[N+](=O)[O-] + [O]O | 3.166
O-O: CC([O])CC[N+](=O)[O-] + [OH] (hydroxyl radical) | 1.997
C-H: [CH2]C(CC[N+](=O)[O-])OO + [H] (hydrogen atom) | 4.440
C-H: CC([CH]C[N+](=O)[O-])OO + [H] (hydrogen atom) | 4.334
C-H: CC(C[CH][N+](=O)[O-])OO + [H] (hydrogen atom) | 4.147
O-H: CC(CC[N+](=O)[O-])O[O] + [H] (hydrogen atom) | 3.778
C-N: [CH2]CC(C)OO + O=[N+][O-] | 2.763

COC=CC(F)F

C-O: [CH3] (methyl radical) + [O]C=CC(F)F | 2.890
C-O: C[O] (methoxy radical) + [CH]=CC(F)F | 4.459
C-C: [CH]=COC + F[CH]F | 4.653
C-F: COC=C[CH]F + [F] (fluorine atom) | 4.670
C-H: [CH2]OC=CC(F)F + [H] (hydrogen atom) | 4.308
C-H: CO[C]=CC(F)F + [H] (hydrogen atom) | 4.788
C-H: COC=[C]C(F)F + [H] (hydrogen atom) | 4.950
C-H: COC=C[C](F)F + [H] (hydrogen atom) | 4.086